# Bonds broken and formed (computed, gas phase, 298.15 K, bond dissociation enthalpies in kcal/mol, from a machine-learned potential, ±0.5 kcal/mol)

BrCCC1CO1 + BrBr → BrCC1CO1 + BrCBr
Broken: C-C in BrCCC1CO1 87.7, Br-Br in BrBr 46.0
Formed: C-Br in BrCC1CO1 68.1, C-Br in BrCBr 65.5
ΔH = 133.7 - 133.6 = 0.1 kcal/mol